Conformers, calculated (gas phase, atoms numbered as in the SMILES, hydrogens last, ±0.4 kJ/mol)

**Nc1ccc(CC[C@@H]([SiH3])Br)cc1**

| conformer | shape | energy above the lowest (kJ/mol) |
| --- | --- | --- |
| 1 | H13-N1-C2-C3 27°; C4-C5-C6-C7 100°; C5-C6-C7-C8 -58°; C6-C7-C8-Si9 176° | 0.0 |
| 2 | H13-N1-C2-C3 -27°; C4-C5-C6-C7 101°; C5-C6-C7-C8 -58°; C6-C7-C8-Si9 177° | 0.2 |
| 3 | H13-N1-C2-C3 156°; C4-C5-C6-C7 68°; C5-C6-C7-C8 59°; C6-C7-C8-Si9 69° | 5.3 |
| 4 | H13-N1-C2-C3 27°; C4-C5-C6-C7 88°; C5-C6-C7-C8 -179°; C6-C7-C8-Si9 176° | 5.4 |
| 5 | H13-N1-C2-C3 156°; C4-C5-C6-C7 84°; C5-C6-C7-C8 -179°; C6-C7-C8-Si9 -55° | 7.6 |

**O=C(O)[C@@H](Br)CCC1CCC1**

| conformer | shape | energy above the lowest (kJ/mol) |
| --- | --- | --- |
| 1 | O1-C2-O3-H12 -2°; O1-C2-C4-Br5 106°; C2-C4-C6-C7 62°; C4-C6-C7-C8 -178°; C6-C7-C8-C9 173° | 0.0 |
| 2 | O1-C2-O3-H12 -2°; O1-C2-C4-Br5 109°; C2-C4-C6-C7 177°; C4-C6-C7-C8 -56°; C6-C7-C8-C9 -166° | 1.6 |
| 3 | O1-C2-O3-H12 -2°; O1-C2-C4-Br5 108°; C2-C4-C6-C7 171°; C4-C6-C7-C8 -180°; C6-C7-C8-C9 66° | 1.7 |
| 4 | O1-C2-O3-H12 -2°; O1-C2-C4-Br5 108°; C2-C4-C6-C7 61°; C4-C6-C7-C8 67°; C6-C7-C8-C9 -78° | 1.7 |
| 5 | O1-C2-O3-H12 -2°; O1-C2-C4-Br5 107°; C2-C4-C6-C7 62°; C4-C6-C7-C8 -177°; C6-C7-C8-C9 173° | 3.1 |